Relaxed molecules: calculated positions (pm); atoms in the order of the SMILES, hydrogens last

**ClC/C=N/C[C@H]1CO1**

Cl1: at (6.1, 226.1, 357.6)
C2: at (-93.8, 145.4, 233.1)
C3: at (-5.2, 76.4, 135.0)
N4: at (-14.9, 102.2, 11.4)
C5: at (70.8, 26.5, -78.0)
C6: at (-13.8, -67.2, -159.0)
C7: at (37.9, -196.8, -202.0)
O8: at (-52.6, -187.0, -91.5)
H9: at (-157.3, 74.5, 285.7)
H10: at (-153.6, 220.7, 183.3)
H11: at (66.5, 4.1, 175.2)
H12: at (120.8, 96.7, -144.7)
H13: at (146.5, -31.7, -24.1)
H14: at (-93.4, -21.2, -216.3)
H15: at (-3.0, -244.0, -290.3)
H16: at (139.1, -224.7, -175.6)

Bonds of each atom but hydrogen, with their lengths:
Cl1: C2 178.9
C2: Cl1 178.9, C3 149.1, H9 108.7, H10 108.3
C3: C2 149.1, N4 126.6, H11 109.5
N4: C3 126.6, C5 145.1
C5: N4 145.1, C6 150.0, H12 109.0, H13 109.6
C6: C5 150.0, C7 146.0, O8 142.9, H14 108.3
C7: C6 146.0, O8 143.2, H15 108.2, H16 108.2
O8: C6 142.9, C7 143.2

**CO/C(O)=C\C(=O)CCN**

C1: at (-98.1, 105.0, 292.4)
O2: at (-42.9, 45.8, 174.2)
C3: at (89.2, 41.1, 162.3)
O4: at (153.4, 85.0, 272.5)
C5: at (153.5, -3.7, 52.3)
C6: at (95.6, -51.3, -73.0)
O7: at (170.4, -89.9, -161.7)
C8: at (-54.6, -52.6, -92.6)
C9: at (-94.3, -99.6, -231.1)
N10: at (-51.8, -2.3, -331.6)
H11: at (-205.3, 100.4, 278.0)
H12: at (-65.9, 208.2, 302.3)
H13: at (-69.4, 48.7, 380.7)
H14: at (248.0, 80.3, 256.2)
H15: at (261.5, -5.3, 55.4)
H16: at (-93.0, 48.0, -74.7)
H17: at (-98.4, -116.5, -15.5)
H18: at (-203.0, -107.1, -235.1)
H19: at (-53.4, -199.7, -248.0)
H20: at (-90.8, -26.4, -421.7)
H21: at (48.9, -8.1, -340.8)

Bonds of each atom but hydrogen, with their lengths:
C1: O2 143.3, H11 108.3, H12 108.6, H13 108.6
O2: C1 143.3, C3 132.7
C3: O2 132.7, O4 134.9, C5 135.1
O4: C3 134.9, H14 96.1
C5: C3 135.1, C6 146.0, H15 108.1
C6: C5 146.0, O7 122.3, C8 151.5
O7: C6 122.3
C8: C6 151.5, C9 151.5, H16 109.2, H17 109.3
C9: C8 151.5, N10 146.2, H18 109.0, H19 109.4
N10: C9 146.2, H20 101.1, H21 101.3

**ClCC=C=CBr**

Cl1: at (-191.5, 205.7, 92.7)
C2: at (-62.9, 83.6, 118.2)
C3: at (24.5, 74.5, -2.5)
C4: at (39.0, -36.4, -70.5)
C5: at (53.1, -147.5, -136.5)
Br6: at (187.9, -273.1, -92.5)
H7: at (-111.5, -11.0, 139.3)
H8: at (-6.7, 116.7, 205.1)
H9: at (76.7, 164.3, -33.3)
H10: at (-8.4, -176.9, -220.0)

Bonds of each atom but hydrogen, with their lengths:
Cl1: C2 179.2
C2: Cl1 179.2, C3 149.3, H7 108.4, H8 108.7
C3: C2 149.3, C4 130.9, H9 108.3
C4: C3 130.9, C5 130.0
C5: C4 130.0, Br6 189.4, H10 107.8
Br6: C5 189.4

**CC(=O)CC(=O)/C=C/[C@H](C)O**

C1: at (-12.5, 286.2, -185.1)
C2: at (72.5, 176.8, -127.2)
O3: at (114.1, 84.1, -192.9)
C4: at (103.3, 187.9, 21.6)
C5: at (-18.6, 145.9, 102.8)
O6: at (-95.2, 230.1, 145.6)
C7: at (-44.7, 2.4, 124.8)
C8: at (26.1, -95.9, 68.4)
C9: at (-4.2, -241.9, 84.1)
C10: at (-52.0, -300.5, -47.5)
O11: at (-105.0, -268.0, 179.8)
H12: at (-96.7, 307.5, -119.3)
H13: at (-46.7, 258.4, -284.3)
H14: at (47.0, 377.5, -191.1)
H15: at (189.6, 125.7, 43.8)
H16: at (123.2, 291.6, 47.6)
H17: at (-130.9, -19.1, 186.4)
H18: at (109.2, -73.0, 2.5)
H19: at (88.8, -292.3, 113.1)
H20: at (-145.9, -253.5, -76.2)
H21: at (-68.1, -407.6, -36.5)
H22: at (21.3, -283.4, -126.1)
H23: at (-74.0, -238.5, 265.7)

Bonds of each atom but hydrogen, with their lengths:
C1: C2 150.2, H12 109.0, H13 108.6, H14 109.1
C2: C1 150.2, O3 121.0, C4 152.4
O3: C2 121.0
C4: C2 152.4, C5 152.4, H15 108.7, H16 108.7
C5: C4 152.4, O6 121.6, C7 147.5
O6: C5 121.6
C7: C5 147.5, C8 133.6, H17 108.1
C8: C7 133.6, C9 149.9, H18 108.5
C9: C8 149.9, C10 151.8, O11 141.4, H19 109.7
C10: C9 151.8, H20 108.9, H21 108.9, H22 108.8
O11: C9 141.4, H23 96.0

**C=C(C)COC(=O)/C=C\C(N)=O**

C1: at (-179.5, -341.4, -42.9)
C2: at (-144.4, -240.1, 36.4)
C3: at (-224.2, -197.2, 155.7)
C4: at (-17.7, -165.2, 10.6)
O5: at (-52.0, -26.0, -8.3)
C6: at (52.2, 56.1, -24.5)
O7: at (166.9, 17.0, -23.2)
C8: at (2.9, 194.3, -43.9)
C9: at (70.7, 308.8, -61.0)
C10: at (215.9, 345.9, -67.5)
N11: at (309.1, 250.3, -52.6)
O12: at (242.7, 463.8, -85.7)
H13: at (-268.6, -399.4, -23.4)
H14: at (-119.7, -368.8, -128.7)
H15: at (-256.9, -93.8, 144.6)
H16: at (-311.9, -260.2, 168.8)
H17: at (-163.7, -202.4, 246.4)
H18: at (33.5, -201.2, -78.4)
H19: at (50.8, -171.9, 95.2)
H20: at (-105.0, 200.6, -43.7)
H21: at (10.8, 398.1, -73.6)
H22: at (283.4, 153.4, -41.1)
H23: at (405.2, 279.1, -59.0)

Bonds of each atom but hydrogen, with their lengths:
C1: C2 133.3, H13 108.1, H14 108.1
C2: C1 133.3, C3 149.8, C4 149.4
C3: C2 149.8, H15 109.0, H16 108.8, H17 109.2
C4: C2 149.4, O5 144.6, H18 108.8, H19 109.1
O5: C4 144.6, C6 133.6
C6: O5 133.6, O7 121.2, C8 148.0
O7: C6 121.2
C8: C6 148.0, C9 134.2, H20 108.1
C9: C8 134.2, C10 150.0, H21 108.3
C10: C9 150.0, N11 134.3, O12 122.3
N11: C10 134.3, H22 100.9, H23 100.5
O12: C10 122.3

**O=C(O)CC(=O)OCCO**

O1: at (158.9, 77.4, -82.0)
C2: at (182.4, 108.0, 32.1)
O3: at (281.4, 191.5, 66.2)
C4: at (108.4, 58.9, 153.9)
C5: at (1.6, -39.5, 114.0)
O6: at (8.0, -158.2, 132.5)
O7: at (-98.9, 23.8, 53.0)
C8: at (-194.9, -60.2, -14.2)
C9: at (-136.1, -112.4, -143.6)
O10: at (-95.1, -7.7, -228.7)
H11: at (324.7, 218.4, -15.9)
H12: at (179.0, 11.4, 221.3)
H13: at (64.9, 145.3, 204.1)
H14: at (-278.9, 5.5, -34.0)
H15: at (-224.4, -141.9, 51.4)
H16: at (-213.4, -168.5, -196.0)
H17: at (-53.7, -180.6, -121.9)
H18: at (-14.0, 29.0, -192.0)

Bonds of each atom but hydrogen, with their lengths:
O1: C2 120.4
C2: O1 120.4, O3 133.9, C4 150.7
O3: C2 133.9, H11 96.6
C4: C2 150.7, C5 150.6, H12 108.6, H13 109.0
C5: C4 150.6, O6 120.3, O7 133.5
O6: C5 120.3
O7: C5 133.5, C8 144.2
C8: O7 144.2, C9 151.4, H14 108.5, H15 108.9
C9: C8 151.4, O10 141.0, H16 108.9, H17 109.1
O10: C9 141.0, H18 96.3